**Calculated conformers (isolated molecules, atoms numbered as in the SMILES, hydrogens last, ±0.1 kcal/mol)**

O=C[C@H]1N[C@H]2CS[C@@H](C(=O)N[C@H]3CCOC3)C[C@]2(/C(S)=N\O)S1:

conformer: shape, ΔE (kcal/mol)
- 1: O1-C2-C3-N4 -9°; S7-C8-C9-O10 -142°; C8-C9-N11-C12 171°; C9-N11-C12-C13 178°; C17-C18-C19-S20 130°; hydrogen bond O22-H···O15 1.79 Å, 0.00
- 2: O1-C2-C3-N4 -6°; S7-C8-C9-O10 146°; C8-C9-N11-C12 -176°; C9-N11-C12-C13 88°; C17-C18-C19-S20 126°, 7.74

O=C[C@H]1N[C@@H]2CS[C@H](C(=O)N[C@@H]3CCOC3)C[C@@]2(/C(S)=N/O)S1:

- 1: O1-C2-C3-N4 -3°; S7-C8-C9-O10 -180°; C8-C9-N11-C12 179°; C9-N11-C12-C13 171°; C17-C18-C19-S20 148°; N4 on C5 equatorial; C9 on C8 axial; C19 on C18 axial; S23 on C18 equatorial; hydrogen bond O22-H···O15 1.72 Å, 0.00
- 2: O1-C2-C3-N4 -2°; S7-C8-C9-O10 -175°; C8-C9-N11-C12 173°; C9-N11-C12-C13 174°; C17-C18-C19-S20 79°; N4 on C5 equatorial; C9 on C8 axial; C19 on C18 axial; S23 on C18 equatorial; hydrogen bond O22-H···O15 1.82 Å, 0.05
- 3: O1-C2-C3-N4 145°; S7-C8-C9-O10 -136°; C8-C9-N11-C12 -177°; C9-N11-C12-C13 -171°; C17-C18-C19-S20 34°; hydrogen bond N4-H···N21 2.24 Å, 9.73
- 4: O1-C2-C3-N4 145°; S7-C8-C9-O10 -133°; C8-C9-N11-C12 -178°; C9-N11-C12-C13 -169°; C17-C18-C19-S20 35°; hydrogen bond N4-H···N21 2.24 Å, 9.75
- 5: O1-C2-C3-N4 -6°; S7-C8-C9-O10 -113°; C8-C9-N11-C12 -178°; C9-N11-C12-C13 -83°; C17-C18-C19-S20 30°; hydrogen bond N4-H···N21 2.22 Å, 10.81

CC/C(=N/C)OC:

- 1: C1-C2-C3-N4 0°; C2-C3-O6-C7 0°, 0.00
- 2: C1-C2-C3-N4 -98°; C2-C3-O6-C7 20°, 0.90
- 3: C1-C2-C3-N4 -114°; C2-C3-O6-C7 -130°, 3.38

18
CC/C(=N/C)OC conformer 1, 0.00 kcal/mol
C 0.283 -0.479 -2.316
C 0.427 0.447 -1.122
C -0.098 -0.156 0.150
N -0.598 -1.317 0.177
C -1.078 -1.801 1.463
O -0.027 0.584 1.297
C 0.541 1.885 1.257
H 0.820 -1.409 -2.148
H 0.678 0.001 -3.210
H -0.760 -0.734 -2.482
H 1.476 0.714 -0.978
H -0.098 1.386 -1.308
H -0.272 -1.842 2.198
H -1.854 -1.150 1.869
H -1.486 -2.798 1.332
H -0.021 2.549 0.602
H 1.583 1.859 0.944
H 0.485 2.260 2.274

18
CC/C(=N/C)OC conformer 2, 0.90 kcal/mol
C -0.067 2.022 0.834
C 0.665 0.692 1.011
C -0.055 -0.425 0.315
N -0.818 -1.200 0.963
C -1.538 -2.212 0.205
O 0.046 -0.536 -1.045
C 1.132 0.092 -1.710
H 0.465 2.825 1.342
H -0.168 2.295 -0.215
H -1.068 1.951 1.258
H 0.696 0.425 2.064
H 1.694 0.775 0.660
H -2.268 -1.753 -0.465
H -2.064 -2.860 0.900
H -0.867 -2.814 -0.409
H 1.009 -0.144 -2.761
H 1.119 1.173 -1.582
H 2.087 -0.304 -1.364

18
CC/C(=N/C)OC conformer 3, 3.38 kcal/mol
C 2.180 -0.993 0.360
C 0.780 -1.591 0.253
C -0.266 -0.536 0.066
N -1.148 -0.314 0.944
C -2.235 0.613 0.676
O -0.133 0.082 -1.156
C -0.126 1.508 -1.168
H 2.925 -1.777 0.478
H 2.426 -0.424 -0.535
H 2.250 -0.329 1.221
H 0.525 -2.157 1.145
H 0.734 -2.262 -0.607
H -1.958 1.635 0.937
H -3.079 0.333 1.301
H -2.553 0.595 -0.368
H 0.566 1.806 -1.951
H -1.112 1.914 -1.384
H 0.222 1.898 -0.212